## Bonds broken and formed, calculated (gas phase, 298.15 K, bond dissociation enthalpies in kcal/mol, ±0.5 kcal/mol)

CC(C)(C)C1COCO1 + chloromethane (CCl) → CC1COCO1 + CC(C)(C)Cl; broken C-C in CC(C)(C)C1COCO1 84.6, C-Cl in chloromethane (CCl) 83.6; formed C-C in CC1COCO1 87.8, C-Cl in CC(C)(C)Cl 85.4; ΔH 168.2 - 173.2 = -5.0 kcal/mol

COC(=O)CC(=O)c1cccc(C(C)=O)c1 + hydrogen ([H][H]) → acetaldehyde (CC=O) + COC(=O)CC(=O)c1ccccc1; broken C-C in COC(=O)CC(=O)c1cccc(C(C)=O)c1 98.3, H-H in hydrogen ([H][H]) 104.1; formed C-H in acetaldehyde (CC=O) 89.1, C-H in COC(=O)CC(=O)c1ccccc1 112.8; ΔH 202.4 - 201.9 = 0.5 kcal/mol

C[Si](C)(C)C(O)CCCO + bromine (BrBr) → hydrogen bromide (Br) + C[Si](C)(C)C(O)CC(Br)CO; broken H-C in C[Si](C)(C)C(O)CCCO 98.3, Br-Br in bromine (BrBr) 46.0; formed H-Br in hydrogen bromide (Br) 87.2, C-Br in C[Si](C)(C)C(O)CC(Br)CO 71.6; ΔH 144.3 - 158.8 = -14.5 kcal/mol

C=CC(N=C=O)C1CC1 + hydrogen peroxide (OO) → C=CC(O)N=C=O + hydroxycyclopropane (OC1CC1); broken C-C in C=CC(N=C=O)C1CC1 80.7, O-O in hydrogen peroxide (OO) 50.1; formed C-O in C=CC(O)N=C=O 79.1, C-O in hydroxycyclopropane (OC1CC1) 102.7; ΔH 130.8 - 181.8 = -51.0 kcal/mol

CCCC(=O)OCC(=O)OC + hydrogen ([H][H]) → CCCC(=O)OC + methyl formate (COC=O); broken C-C in CCCC(=O)OCC(=O)OC 91.1, H-H in hydrogen ([H][H]) 104.1; formed C-H in CCCC(=O)OC 99.3, C-H in methyl formate (COC=O) 99.4; ΔH 195.2 - 198.7 = -3.5 kcal/mol